Electron affinities of radicals (computed, isolated molecules, 298.15 K, machine-learned potential, ±0.02 eV)

{"radical": "[C]#CCNC(=O)OCC(=O)OC", "anion": "[C-]#CCNC(=O)OCC(=O)OC", "electron_affinity_ev": 3.414}
{"radical": "C#CC[N]C(=O)OCC(=O)OC", "anion": "C#CC[N-]C(=O)OCC(=O)OC", "electron_affinity_ev": 3.113}
{"radical": "C#CCNC(=O)O[CH]C(=O)OC", "anion": "C#CCNC(=O)O[CH-]C(=O)OC", "electron_affinity_ev": 2.064}